**Conformers, computed (isolated molecules, atoms numbered as in the SMILES, hydrogens last, machine-learned potential, ±0.4 kJ/mol)**

N#C[C@@H]1[C@@H](S(=O)(=O)C2CCCCC2)[C@@H](N)C1(C(F)(F)F)C(F)(F)F

conformer  shape                                                                                                                                                    relative energy (kJ/mol)
1          C3-C4-S5-O6 32°; C4-S5-C8-C9 66°; C4-C14-N15-H39 41°; C14-C16-C17-F18 67°; C14-C16-C21-F22 -69°; S5 on C8 equatorial                                     0.00
2          C3-C4-S5-O6 -53°; C4-S5-C8-C9 174°; C4-C14-N15-H39 173°; C14-C16-C17-F18 67°; C14-C16-C21-F22 55°; S5 on C8 equatorial; hydrogen bond N15-H···O7 2.17 Å  6.47
3          C3-C4-S5-O6 -57°; C4-S5-C8-C9 -68°; C4-C14-N15-H39 48°; C14-C16-C17-F18 -63°; C14-C16-C21-F22 68°; S5 on C8 equatorial; hydrogen bond N15-H···O7 2.17 Å  7.18
4          C3-C4-S5-O6 34°; C4-S5-C8-C9 72°; C4-C14-N15-H39 -79°; C14-C16-C17-F18 51°; C14-C16-C21-F22 67°; S5 on C8 axial                                          8.29
5          C3-C4-S5-O6 -55°; C4-S5-C8-C9 167°; C4-C14-N15-H39 49°; C14-C16-C17-F18 57°; C14-C16-C21-F22 68°; S5 on C8 axial; hydrogen bond N15-H···O7 2.18 Å        12.05

N#C[C@@H]1[C@H](S(=O)(=O)C2CCCCC2)[C@H](N)C1(C(F)(F)F)C(F)(F)F

conformer  shape                                                                                                                                                      relative energy (kJ/mol)
1          C3-C4-S5-O6 175°; C4-S5-C8-C9 54°; C4-C14-N15-H39 -54°; C14-C16-C17-F18 49°; C14-C16-C21-F22 -174°; S5 on C8 equatorial; hydrogen bond N15-H···O7 2.24 Å   0.00
2          C3-C4-S5-O6 -165°; C4-S5-C8-C9 64°; C4-C14-N15-H39 78°; C14-C16-C17-F18 -51°; C14-C16-C21-F22 -68°; S5 on C8 equatorial                                    1.28
3          C3-C4-S5-O6 -175°; C4-S5-C8-C9 -165°; C4-C14-N15-H39 -39°; C14-C16-C17-F18 71°; C14-C16-C21-F22 169°; S5 on C8 axial; hydrogen bond N15-H···O7 2.28 Å      2.43
4          C3-C4-S5-O6 -64°; C4-S5-C8-C9 -69°; C4-C14-N15-H39 -179°; C14-C16-C17-F18 65°; C14-C16-C21-F22 168°; S5 on C8 axial; hydrogen bond N15-H···O6 2.22 Å       3.01
5          C3-C4-S5-O6 -164°; C4-S5-C8-C9 142°; C4-C14-N15-H39 173°; C14-C16-C17-F18 -57°; C14-C16-C21-F22 48°; S5 on C8 equatorial; hydrogen bond N15-H···O6 2.29 Å  11.17

CSC[Si](C)(C)C

conformer  shape                                  relative energy (kJ/mol)
1          C1-S2-C3-Si4 -180°; S2-C3-Si4-C5 -60°  0.00
2          C1-S2-C3-Si4 -92°; S2-C3-Si4-C5 178°   4.95

C[Si](C)(C)[C@@H]1C=C1Oc1ccccc1

conformer  shape                                                   relative energy (kJ/mol)
1          C1-Si2-C5-C6 36°; C6-C7-O8-C9 -2°; C7-O8-C9-C10 173°    0.00
2          C1-Si2-C5-C6 -80°; C6-C7-O8-C9 0°; C7-O8-C9-C10 -3°     0.00
3          C1-Si2-C5-C6 37°; C6-C7-O8-C9 -179°; C7-O8-C9-C10 -48°  0.18

COC(=O)c1cc(N)cc(-c2ccccc2)c1

conformer  shape                                                                     relative energy (kJ/mol)
1          C1-O2-C3-O4 0°; O2-C3-C5-C6 178°; C6-C7-N8-H22 26°; C9-C10-C11-C12 141°   0.00
2          C1-O2-C3-O4 0°; O2-C3-C5-C6 179°; C6-C7-N8-H22 -25°; C9-C10-C11-C12 141°  0.29
3          C1-O2-C3-O4 0°; O2-C3-C5-C6 1°; C6-C7-N8-H22 -157°; C9-C10-C11-C12 38°    0.87
4          C1-O2-C3-O4 0°; O2-C3-C5-C6 0°; C6-C7-N8-H22 156°; C9-C10-C11-C12 -142°   1.18
5          C1-O2-C3-O4 -1°; O2-C3-C5-C6 -2°; C6-C7-N8-H22 156°; C9-C10-C11-C12 90°   10.82

COC(=O)c1ccc(N(C)C)nc1

conformer  shape                                               relative energy (kJ/mol)
1          C1-O2-C3-O4 0°; O2-C3-C5-C6 180°; C7-C8-N9-C10 12°  0.00
2          C1-O2-C3-O4 1°; O2-C3-C5-C6 1°; C7-C8-N9-C10 -10°   1.14